Effects of one substituent (calculated, isolated molecules, 298.15 K, machine-learned potential, ±3 kJ/mol)

**Addition of bromine to the C=C bond with BrBr**

substituent	molecule	product	reaction enthalpy (kJ/mol)
4-aminophenyl	C=CC(C=O)OC(=O)Cc1ccc(N)cc1	Nc1ccc(CC(=O)OC(C=O)C(Br)CBr)cc1	-122.5
propynyl	C=CC(C=O)OC(=O)CC#CC	CC#CCC(=O)OC(C=O)C(Br)CBr	-120.6
H	C=CC(C=O)OC(C)=O	CC(=O)OC(C=O)C(Br)CBr	-118.4
hydroxymethyl	C=CC(C=O)OC(=O)CCO	O=CC(OC(=O)CCO)C(Br)CBr	-115.8
2-hydroxyethyl	C=CC(C=O)OC(=O)CCCO	O=CC(OC(=O)CCCO)C(Br)CBr	-114.6

**Bond dissociation enthalpy**

substituent	molecule	product	bond dissociation enthalpy (kJ/mol)
aminomethyl	NCC1CN(CO)CCO1	NCC1[CH]N(CO)CCO1 + [H]	383.5
hydroxymethyl	OCC1CN(CO)CCO1	OCC1[CH]N(CO)CCO1 + [H]	386.7
carboxy	O=C(O)C1CN(CO)CCO1	O=C(O)C1[CH]N(CO)CCO1 + [H]	391.1
ethynyl	C#CC1CN(CO)CCO1	C#CC1[CH]N(CO)CCO1 + [H]	391.3
carbamoyl	NC(=O)C1CN(CO)CCO1	NC(=O)C1[CH]N(CO)CCO1 + [H]	391.5

**Hydrolysis of the C(=O)-N bond with O**

substituent	molecule	product	reaction enthalpy (kJ/mol)
methylsulfinyl	CS(=O)N(C(=O)O)c1cccs1	CS(=O)Nc1cccs1 + O=C(O)O	-5.0
hydroxy	O=C(O)N(O)c1cccs1	O=C(O)O + ONc1cccs1	7.2
oxiranyl	O=C(O)N(c1cccs1)C1CO1	O=C(O)O + c1csc(NC2CO2)c1	16.3
allyl	C=CCN(C(=O)O)c1cccs1	C=CCNc1cccs1 + O=C(O)O	25.2
H	O=C(O)Nc1cccs1	Nc1cccs1 + O=C(O)O	25.5